Conformers (computed, gas phase, atoms numbered as in the SMILES, hydrogens last, ±0.1 kcal/mol)

C=C(C)[C@@H](O)CCC:

conformer  shape                                                                     ΔE (kcal/mol)
1          C1-C2-C4-O5 116°; C2-C4-O5-H15 -56°; C2-C4-C6-C7 60°; C4-C6-C7-C8 178°    0.00
2          C1-C2-C4-O5 116°; C2-C4-O5-H15 -57°; C2-C4-C6-C7 173°; C4-C6-C7-C8 -180°  0.24
3          C1-C2-C4-O5 118°; C2-C4-O5-H15 -60°; C2-C4-C6-C7 57°; C4-C6-C7-C8 63°     0.42
4          C1-C2-C4-O5 123°; C2-C4-O5-H15 172°; C2-C4-C6-C7 61°; C4-C6-C7-C8 177°    1.31
5          C1-C2-C4-O5 -1°; C2-C4-O5-H15 64°; C2-C4-C6-C7 175°; C4-C6-C7-C8 179°     1.54

C=C(C)[C@@H](O)CF:

conformer  shape                                                    ΔE (kcal/mol)
1          C1-C2-C4-O5 -13°; C2-C4-O5-H14 173°; C2-C4-C6-F7 179°    0.00
2          C1-C2-C4-O5 5°; C2-C4-O5-H14 67°; C2-C4-C6-F7 -62°       0.67
3          C1-C2-C4-O5 -128°; C2-C4-O5-H14 178°; C2-C4-C6-F7 -179°  0.80
4          C1-C2-C4-O5 135°; C2-C4-O5-H14 78°; C2-C4-C6-F7 -69°     1.26
5          C1-C2-C4-O5 -117°; C2-C4-O5-H14 49°; C2-C4-C6-F7 65°     2.24

16
C=C(C)[C@@H](O)CF conformer 1, 0.00 kcal/mol
C 0.5854 -0.1038 1.8366
C 0.4146 0.3336 0.5895
C 0.4142 1.7911 0.2319
C 0.2209 -0.6234 -0.5553
O 0.5474 -1.9375 -0.1544
C -1.2124 -0.5864 -1.0410
F -1.3349 -1.4675 -2.1141
H 0.5998 -1.1592 2.0591
H 0.7313 0.5961 2.6473
H -0.5470 2.1118 -0.1726
H 1.1687 2.0042 -0.5271
H 0.6276 2.3994 1.1076
H 0.8675 -0.3115 -1.3855
H 0.3021 -2.5209 -0.8770
H -1.8823 -0.9277 -0.2533
H -1.5028 0.4017 -1.3917

16
C=C(C)[C@@H](O)CF conformer 2, 0.67 kcal/mol
C -1.2422 -1.3046 -0.7191
C -0.6062 -0.4460 0.0765
C -1.3331 0.4391 1.0465
C 0.9026 -0.3337 0.0729
O 1.5252 -1.1329 -0.9088
C 1.3795 1.0984 -0.0554
F 0.9410 1.6131 -1.2707
H -0.7032 -1.9485 -1.3970
H -2.3195 -1.3866 -0.6913
H -0.8861 0.3837 2.0412
H -1.2982 1.4829 0.7316
H -2.3768 0.1452 1.1259
H 1.2745 -0.7012 1.0347
H 1.2826 -0.7678 -1.7647
H 2.4673 1.1240 -0.0607
H 0.9928 1.7349 0.7384

16
C=C(C)[C@@H](O)CF conformer 3, 0.80 kcal/mol
C 1.4609 0.9669 0.2181
C 0.3637 0.3049 0.5895
C -0.1594 0.3424 1.9932
C -0.4308 -0.5544 -0.3568
O -1.7876 -0.1387 -0.2791
C 0.0358 -0.4997 -1.7911
F -0.8097 -1.3171 -2.5399
H 1.8398 0.9513 -0.7933
H 2.0169 1.5532 0.9362
H -0.1937 -0.6632 2.4162
H -1.1761 0.7305 2.0081
H 0.4704 0.9645 2.6247
H -0.3530 -1.5969 -0.0199
H -2.2801 -0.6722 -0.9084
H -0.0453 0.5092 -2.1912
H 1.0482 -0.8809 -1.9064

16
C=C(C)[C@@H](O)CF conformer 4, 1.26 kcal/mol
C 0.5581 1.3387 -1.3725
C 0.4167 0.2511 -0.6132
C 1.5729 -0.6249 -0.2361
C -0.9556 -0.1282 -0.1009
O -1.2333 -1.5097 -0.2520
C -1.1875 0.2853 1.3390
F -0.3867 -0.4901 2.1768
H 1.5294 1.6539 -1.7274
H -0.2946 1.9408 -1.6576
H 1.6838 -0.6913 0.8459
H 1.4195 -1.6362 -0.6137
H 2.4974 -0.2399 -0.6600
H -1.7013 0.3972 -0.6999
H -0.7704 -1.9743 0.4505
H -0.9268 1.3298 1.4990
H -2.2219 0.0979 1.6221

C=C(C)[C@@H](O)C[S@@](C)=O:

conformer  shape                                                                                                     ΔE (kcal/mol)
1          C1-C2-C4-O5 -15°; C2-C4-O5-H16 179°; C2-C4-C6-S7 169°; C4-C6-S7-C8 -77°; hydrogen bond O5-H···O9 1.90 Å   0.00
2          C1-C2-C4-O5 -4°; C2-C4-O5-H16 79°; C2-C4-C6-S7 -57°; C4-C6-S7-C8 -166°; hydrogen bond O5-H···O9 1.93 Å    0.08
3          C1-C2-C4-O5 154°; C2-C4-O5-H16 82°; C2-C4-C6-S7 -58°; C4-C6-S7-C8 -167°; hydrogen bond O5-H···O9 1.96 Å   1.28
4          C1-C2-C4-O5 -147°; C2-C4-O5-H16 77°; C2-C4-C6-S7 -59°; C4-C6-S7-C8 -156°; hydrogen bond O5-H···O9 1.89 Å  1.64
5          C1-C2-C4-O5 120°; C2-C4-O5-H16 -68°; C2-C4-C6-S7 169°; C4-C6-S7-C8 -170°                                  2.06

C=C(C)[C@@H](O)C[S@](C)=O:

conformer  shape                                                                                                     ΔE (kcal/mol)
1          C1-C2-C4-O5 130°; C2-C4-O5-H16 172°; C2-C4-C6-S7 167°; C4-C6-S7-C8 164°; hydrogen bond O5-H···O9 1.92 Å   0.00
2          C1-C2-C4-O5 -126°; C2-C4-O5-H16 176°; C2-C4-C6-S7 168°; C4-C6-S7-C8 163°; hydrogen bond O5-H···O9 1.90 Å  0.78
3          C1-C2-C4-O5 135°; C2-C4-O5-H16 -166°; C2-C4-C6-S7 -174°; C4-C6-S7-C8 96°; hydrogen bond O5-H···O9 1.97 Å  0.79
4          C1-C2-C4-O5 -5°; C2-C4-O5-H16 81°; C2-C4-C6-S7 -71°; C4-C6-S7-C8 80°; hydrogen bond O5-H···O9 1.85 Å      2.15
5          C1-C2-C4-O5 -18°; C2-C4-O5-H16 -54°; C2-C4-C6-S7 148°; C4-C6-S7-C8 65°                                    2.37

C=C(C)[C@@H](O)Cc1ccc(OC)cc1:

conformer  shape                                                                                         ΔE (kcal/mol)
1          C1-C2-C4-O5 130°; C2-C4-O5-H21 177°; C2-C4-C6-C7 -180°; C4-C6-C7-C8 92°; C9-C10-O11-C12 179°  0.00
2          C1-C2-C4-O5 -12°; C2-C4-O5-H21 174°; C2-C4-C6-C7 180°; C4-C6-C7-C8 96°; C9-C10-O11-C12 -1°    0.00
3          C1-C2-C4-O5 121°; C2-C4-O5-H21 -57°; C2-C4-C6-C7 63°; C4-C6-C7-C8 73°; C9-C10-O11-C12 -180°   0.27
4          C1-C2-C4-O5 -7°; C2-C4-O5-H21 73°; C2-C4-C6-C7 -68°; C4-C6-C7-C8 88°; C9-C10-O11-C12 1°       0.30
5          C1-C2-C4-O5 124°; C2-C4-O5-H21 -57°; C2-C4-C6-C7 66°; C4-C6-C7-C8 82°; C9-C10-O11-C12 0°      0.41

C=C(C)C[C@@H](O)C(F)F:

conformer  shape                                                                    ΔE (kcal/mol)
1          C1-C2-C4-C5 -102°; C2-C4-C5-O6 60°; C4-C5-O6-H18 -36°; C4-C5-C7-F8 -50°  0.00
2          C1-C2-C4-C5 -4°; C2-C4-C5-O6 72°; C4-C5-O6-H18 180°; C4-C5-C7-F8 66°     1.12
3          C1-C2-C4-C5 109°; C2-C4-C5-O6 174°; C4-C5-O6-H18 173°; C4-C5-C7-F8 -58°  1.13
4          C1-C2-C4-C5 81°; C2-C4-C5-O6 -56°; C4-C5-O6-H18 51°; C4-C5-C7-F8 -67°    1.13
5          C1-C2-C4-C5 -3°; C2-C4-C5-O6 68°; C4-C5-O6-H18 51°; C4-C5-C7-F8 -58°     1.39

19
C=C(C)C[C@@H](O)C(F)F conformer 1, 0.00 kcal/mol
C -0.7420 1.1553 -1.8591
C -0.4382 1.0807 -0.5594
C -1.2498 1.7758 0.4929
C 0.7218 0.2503 -0.0843
C 0.2319 -1.0723 0.4995
O -0.4747 -1.8447 -0.4461
C 1.3777 -1.9414 0.9712
F 2.3323 -2.0560 0.0174
F 1.9600 -1.3586 2.0540
H -1.5888 1.7312 -2.2065
H -0.1309 0.6638 -2.6044
H -0.6245 2.4721 1.0534
H -2.0774 2.3283 0.0543
H -1.6570 1.0650 1.2137
H 1.2837 0.7833 0.6850
H 1.3942 0.0308 -0.9120
H -0.3899 -0.8847 1.3822
H -0.9788 -1.2364 -0.9966
H 1.0506 -2.9426 1.2449

19
C=C(C)C[C@@H](O)C(F)F conformer 2, 1.12 kcal/mol
C 0.3418 -2.0400 -0.2428
C -0.4407 -1.1988 0.4337
C -1.4660 -1.6856 1.4144
C -0.3853 0.2989 0.2947
C 0.6940 0.8481 -0.6111
O 0.3500 0.5621 -1.9523
C 0.8134 2.3490 -0.4531
F 1.2517 2.6599 0.7912
F 1.7466 2.8127 -1.3332
H 0.2606 -3.1069 -0.0869
H 1.0566 -1.6980 -0.9754
H -1.4746 -2.7715 1.4709
H -1.2684 -1.2885 2.4119
H -2.4634 -1.3467 1.1283
H -1.3526 0.6582 -0.0715
H -0.2523 0.7310 1.2900
H 1.6670 0.4200 -0.3471
H 1.0401 0.9160 -2.5185
H -0.1185 2.8802 -0.6432

19
C=C(C)C[C@@H](O)C(F)F conformer 3, 1.13 kcal/mol
C -0.0328 1.3453 1.7586
C -0.5340 0.9835 0.5755
C -2.0091 0.8135 0.3554
C 0.3636 0.7332 -0.6070
C 0.4572 -0.7340 -0.9975
O 1.2127 -0.8065 -2.1850
C 1.0956 -1.5650 0.0970
F 2.3338 -1.1117 0.4008
F 1.2439 -2.8450 -0.3606
H -0.6767 1.5302 2.6075
H 1.0320 1.4700 1.9006
H -2.3499 1.4537 -0.4599
H -2.5721 1.0646 1.2514
H -2.2577 -0.2121 0.0762
H 1.3712 1.0946 -0.4077
H -0.0126 1.2655 -1.4826
H -0.5448 -1.1510 -1.1508
H 1.3741 -1.7328 -2.3825
H 0.5055 -1.5961 1.0108

19
C=C(C)C[C@@H](O)C(F)F conformer 4, 1.13 kcal/mol
C 1.5411 -0.1309 1.4862
C 0.3996 0.3711 1.0031
C -0.8629 0.3960 1.8113
C 0.3488 0.9779 -0.3777
C 0.2162 -0.0324 -1.5237
O 1.2396 -0.9987 -1.5237
C -1.1188 -0.7495 -1.5985
F -1.2845 -1.5778 -0.5327
F -2.1402 0.1476 -1.5732
H 1.5820 -0.5767 2.4706
H 2.4625 -0.0824 0.9207
H -0.7335 -0.1195 2.7606
H -1.1449 1.4303 2.0177
H -1.6903 -0.0614 1.2729
H 1.2745 1.5205 -0.5682
H -0.4733 1.6904 -0.4486
H 0.3139 0.5148 -2.4623
H 1.2778 -1.3677 -0.6339
H -1.2074 -1.3517 -2.5006